**Proton affinities (calculated, gas phase, 298.15 K, machine-learned potential, ±0.02 eV)**

Oc1ccc(C(F)(F)F)cc1:

ion formed                atom  proton affinity (eV)
[OH2+]c1ccc(C(F)(F)F)cc1  O     7.354

Oc1ccc(C2CC2)cc1:

ion formed             atom  proton affinity (eV)
[OH2+]c1ccc(C2CC2)cc1  O     7.875

Oc1ccc(Cc2ccccc2)cc1:

ion formed                 atom  proton affinity (eV)
[OH2+]c1ccc(Cc2ccccc2)cc1  O     7.861

Oc1ccc(Cl)cc1:

ion formed          atom  proton affinity (eV)
[OH2+]c1ccc(Cl)cc1  O     7.545